Bonds broken and formed (calculated, gas phase, 298.15 K, bond dissociation enthalpies in kJ/mol, machine-learned potential, ±2 kJ/mol):

COC(=O)C1CCCCC1C(=O)OC + N -> CN + COC(=O)C1CCCCC1C(=O)O
Broken: C-O in COC(=O)C1CCCCC1C(=O)OC 369.5, N-H in N 448.6
Formed: C-N in CN 352.4, O-H in COC(=O)C1CCCCC1C(=O)O 460.5
ΔH = 818.1 - 812.9 = 5.2 kJ/mol

C=CC=C(C(=O)C(C)C)N(C)C + Cl -> CCl + C=CC=C(C(=O)CC)N(C)C
Broken: C-C in C=CC=C(C(=O)C(C)C)N(C)C 332.4, Cl-H in Cl 431.1
Formed: C-Cl in CCl 349.7, C-H in C=CC=C(C(=O)CC)N(C)C 374.4
ΔH = 763.5 - 724.1 = 39.4 kJ/mol

C#CCNC(=O)C(N)Cl + C -> CC(N)Cl + C#CCNC=O
Broken: C-C in C#CCNC(=O)C(N)Cl 347.6, C-H in C 438.0
Formed: C-C in CC(N)Cl 369.1, C-H in C#CCNC=O 395.2
ΔH = 785.6 - 764.3 = 21.3 kJ/mol

CC(=N)OCc1ccc(C(F)(F)F)cc1 + N -> Nc1ccc(C(F)(F)F)cc1 + COC(C)=N
Broken: C-C in CC(=N)OCc1ccc(C(F)(F)F)cc1 426.3, N-H in N 448.6
Formed: C-N in Nc1ccc(C(F)(F)F)cc1 441.8, C-H in COC(C)=N 414.7
ΔH = 874.9 - 856.5 = 18.4 kJ/mol